# Bond lengths and angles of Cc1nncn1C(F)(F)/N=C/[C@H]1CCCNC[C@H](C=O)C1, computed (isolated molecules, atoms numbered as in the SMILES, hydrogens last)

bond	length (Å)
C1-C2	1.484
C2:N3	1.305
N3:N4	1.387
N4:C5	1.298
C5:N6	1.372
N6-C7	1.432
C7-F8	1.353
C7-F9	1.348
C7-N10	1.417
N10=C11	1.272
C11-C12	1.494
C12-C13	1.527
C13-C14	1.524
C14-C15	1.521
C15-N16	1.464
N16-C17	1.461
C17-C18	1.533
C18-C19	1.511
C19=O20	1.207
C18-C21	1.527
N6:C2	1.377
C21-C12	1.548
C1-H22	1.085
C1-H23	1.089
C1-H24	1.088
C5-H25	1.074
C11-H26	1.091
C12-H27	1.091
C13-H28	1.092
C13-H29	1.092
C14-H30	1.092
C14-H31	1.092
C15-H32	1.099
C15-H33	1.091
N16-H34	1.009
C17-H35	1.094
C17-H36	1.093
C18-H37	1.099
C19-H38	1.107
C21-H39	1.091
C21-H40	1.091

angle	value (degrees)
C1-C2-N3	125.4
C1-C2-N6	125.1
N3-C2-N6	109.5
C2-N3-N4	108.1
N3-N4-C5	107.3
N4-C5-N6	110.5
C5-N6-C7	127.6
C5-N6-C2	104.7
C7-N6-C2	127.5
N6-C7-F8	107.1
N6-C7-F9	109.3
N6-C7-N10	110.8
F8-C7-F9	106.2
F8-C7-N10	115.3